Isomers (calculated, isolated molecules, 298.15 K)

C5H9BrN2O (±0.008 eV):

isomer: enthalpy above the lowest of these (eV)
CN(C)CC(=O)/N=C/Br: 0.094
CN(C)CC(=O)/N=C\Br: 0.000

C9H14O4 (±0.02 eV):

COC(=O)[C@H]1C[C@@H](CO)CCC1=O: 0.978
COC(=O)[C@@H]1CC[C@@H](C(=O)O)CC1: 0.000